**Calculated electron affinities of radicals (gas phase, 298.15 K, ±0.5 kcal/mol)**

radical: anion; electron affinity (kcal/mol)
[O]N=Cc1c[nH]nn1: [O-]N=Cc1c[nH]nn1; 46.5
ON=CC1=C[N]N=N1: ON=Cc1c[n-]nn1; 89.5
CO[C](C)C(=O)O: CO[C-](C)C(=O)O; 28.7
[CH2]C(=O)NC1COCO1: [CH2-]C(=O)NC1COCO1; 42.8
CC(=O)[N]C1COCO1: CC(=O)[N-]C1COCO1; 71.7
CC(C)([NH])CC=O: CC(C)([NH-])CC=O; 30.5
CC(C)(N)[CH]C=O: CC(C)(N)[CH-]C=O; 47.1
CC(C)(C)C=CCC[O]: CC(C)(C)C=CCC[O-]; 45.0
CC1CCC([NH])(CN)C1: CC1CCC([NH-])(CN)C1; 25.6
CC1CCC(N)(C[NH])C1: CC1CCC(N)(C[NH-])C1; 24.3